# Reaction enthalpies from bond strengths, computed (isolated molecules, 298.15 K, bond dissociation enthalpies in kcal/mol, ±0.6 kcal/mol)

COC(=O)C(C)c1ccccc1 + N → COC(N)=O + CCc1ccccc1: ΔH -4.1 kcal/mol
  broken: C-C in COC(=O)C(C)c1ccccc1 80.3, N-H in N 107.2
  formed: C-N in COC(N)=O 104.2, C-H in CCc1ccccc1 87.4